## Computed geometry (gas phase, Å, at the energy minimum)

### CC(C)[C@@H](C=O)Cc1ccncc1, C11H15NO

Rotational constants (GHz): 1.525, 0.471, 0.393

28
CC(C)[C@@H](C=O)Cc1ccncc1
C -0.325 -0.140 -0.642
C -1.200 0.240 1.688
H 0.964 3.817 -0.217
C 1.580 -1.785 -0.735
C 0.007 -3.877 -0.059
H -1.013 0.628 2.707
H -2.403 2.204 0.203
H 1.115 2.356 -1.183
C -1.498 2.610 -0.248
H 0.809 0.416 1.110
N 1.305 -4.123 -0.252
H -1.631 -2.487 -0.002
H 2.253 -0.984 -1.015
C -0.244 2.177 0.502
H -0.601 -4.730 0.210
C 0.225 -1.534 -0.528
H 1.907 2.455 0.392
C -0.167 0.642 0.664
H -1.579 3.696 -0.253
H -1.463 2.277 -1.286
H 3.116 -3.286 -0.750
H -0.290 2.597 1.513
C 2.066 -3.077 -0.587
C 1.011 2.729 -0.164
C -0.574 -2.620 -0.182
H 0.203 0.384 -1.439
O -2.191 -0.410 1.459
H -1.380 -0.177 -0.907

### c1ncc2c(n1)CCSC[C@@H]2CCCC1CNCNC1, C15H24N4S

Rotational constants (GHz): 0.555, 0.123, 0.112

44
c1ncc2c(n1)CCSC[C@@H]2CCCC1CNCNC1
S -0.778 -4.043 -2.760
C -2.277 1.252 -3.885
H 1.224 3.741 4.015
H 2.610 0.999 1.274
H 3.130 3.043 2.262
C 2.860 2.556 4.215
C 2.354 1.163 2.320
H -0.515 -2.118 0.800
C 0.858 1.443 2.489
N 1.460 2.865 4.465
C -1.502 -2.974 -1.499
C 0.066 -0.074 0.583
C -0.913 -3.038 -4.253
H -2.666 1.993 -4.570
H -1.455 -3.585 -0.597
H 2.597 0.240 2.858
H -2.556 -2.795 -1.720
H 0.291 -1.815 -1.497
H 0.600 2.311 1.869
C -0.181 -1.693 -4.216
H 1.092 -0.327 0.304
C -0.831 -1.250 0.216
N -1.495 0.310 -4.412
C -0.763 -1.644 -1.261
H -0.201 0.811 0.002
H -1.963 -2.892 -4.510
H -1.048 0.470 2.334
H 3.468 3.400 4.535
H -2.405 0.545 -0.748
H 3.117 1.696 4.837
H -1.865 -1.051 0.514
H 0.020 -1.369 -5.236
N 3.214 2.218 2.845
N -2.629 1.372 -2.610
C -0.006 0.261 2.068
H 0.773 -1.817 -3.700
H 0.288 -0.618 2.653
C -2.123 0.447 -1.789
C 0.595 1.808 3.951
C -1.286 -0.582 -2.204
H -0.473 -3.671 -5.023
H 0.761 0.919 4.569
C -1.003 -0.611 -3.577
H -0.446 2.104 4.090

### N=C(CBr)C1CC1, C5H8BrN

Rotational constants (GHz): 3.720, 0.889, 0.790

15
N=C(CBr)C1CC1
C 1.270 0.858 -1.379
H 0.745 0.623 -2.301
H -0.200 -0.570 2.130
C -0.305 -0.629 -0.064
H 0.746 2.413 0.488
H -2.089 0.320 0.810
C -0.562 -1.181 1.317
H -0.476 -2.249 1.441
C 0.388 0.675 -0.178
H -0.085 -1.343 -0.843
H -2.404 -1.339 0.093
Br 2.781 -0.373 -1.311
C -1.699 -0.643 0.521
H 1.690 1.857 -1.423
N 0.200 1.581 0.700